Heats of reaction, computed (isolated molecules, 298.15 K, from a machine-learned potential, ±1.1 kcal/mol):

reaction: ΔH (kcal/mol); ΔG (kcal/mol); log10 K
O=C(Nc1ccsn1)n1nnc(S(=O)(=O)c2cnc[nH]2)n1 + nitric acid, O[N+](=O)[O-] = O=C(Nc1ccsn1)n1nnc(S(=O)(=O)c2cnc([N+](=O)[O-])[nH]2)n1 + water, O: -22.0; -20.0; 14.7
O=C(Nc1ccsn1)n1nnc(S(=O)(=O)c2cnc[nH]2)n1 + chlorine, ClCl = O=C(Nc1ccsn1)n1nnc(S(=O)(=O)c2[nH]cnc2Cl)n1 + hydrogen chloride, Cl: -26.0; -24.9; 18.3
O=C(Nc1cn[nH]c1)C1CCCC1Nc1ccncc1 + chlorine, ClCl = O=C(Nc1cn[nH]c1)C1CCCC1Nc1ccncc1Cl + hydrogen chloride, Cl: -28.6; -27.7; 20.3
O=C(Nc1cn[nH]c1)C1CCCC1Nc1ccncc1 + water, O = Nc1cn[nH]c1 + O=C(O)C1CCCC1Nc1ccncc1: 9.0; 6.1; -4.5
O=C(Nc1cn[nH]n1)C1CN1COc1ccc2nnsc2c1 + chlorine, ClCl = O=C(Nc1cn[nH]n1)C1C(Cl)N1COc1ccc2nnsc2c1 + hydrogen chloride, Cl: -26.2; -25.3; 18.6
O=C(Nc1cn[nH]n1)C1CN1COc1ccc2nnsc2c1 + nitric acid, O[N+](=O)[O-] = O=C(Nc1cn[nH]n1)C1CN1COc1cc([N+](=O)[O-])c2nnsc2c1 + water, O: -19.9; -19.3; 14.2
O=C(Nc1cnc(Cl)o1)N1CCCC(C(F)(F)F)SC1 + chlorine, ClCl = O=C(Nc1cnc(Cl)o1)N1CSC(C(F)(F)F)CCC1Cl + hydrogen chloride, Cl: -31.0; -30.3; 22.2
O=C(Nc1cnc(Cl)o1)N1CCCC(C(F)(F)F)SC1 + chlorine, ClCl = O=C(Nc1cnc(Cl)o1)N1CSC(C(F)(F)F)CC(Cl)C1 + hydrogen chloride, Cl: -27.3; -27.0; 19.8
O=C(Nc1cnc(O)cc1Cl)c1nnno1 + chlorine, ClCl = O=C(Nc1cnc(O)c(Cl)c1Cl)c1nnno1 + hydrogen chloride, Cl: -24.6; -23.9; 17.5
O=C(Nc1cnc(O)cc1Cl)c1nnno1 + nitric acid, O[N+](=O)[O-] = O=C(Nc1c(Cl)cc(O)nc1[N+](=O)[O-])c1nnno1 + water, O: -22.2; -20.4; 15.0
O=C(Nc1cnc2nncnc2c1)C1CCCSC1 + nitric acid, O[N+](=O)[O-] = O=C(Nc1cnc2nncnc2c1[N+](=O)[O-])C1CCCSC1 + water, O: -20.8; -19.0; 13.9
O=C(Nc1cnc2nncnc2c1)C1CCCSC1 + chlorine, ClCl = O=C(Nc1cnc2nnc(Cl)nc2c1)C1CCCSC1 + hydrogen chloride, Cl: -28.6; -27.9; 20.4
O=C(Nc1cnc[nH]1)N1CCCC1 + chlorine, ClCl = O=C(Nc1cnc[nH]1)N1CCC(Cl)C1 + hydrogen chloride, Cl: -30.0; -29.1; 21.3
O=C(Nc1cnc[nH]1)N1CCCC1 + nitric acid, O[N+](=O)[O-] = O=C(Nc1[nH]cnc1[N+](=O)[O-])N1CCCC1 + water, O: -37.0; -34.6; 25.3
O=C(Nc1cncc(B(O)O)c1)c1ccco1 + water, O = Nc1cncc(B(O)O)c1 + 2-carboxyfuran, O=C(O)c1ccco1: 5.0; 3.0; -2.2
O=C(Nc1cncc(B(O)O)c1)c1ccco1 + chlorine, ClCl = O=C(Nc1cnc(Cl)c(B(O)O)c1)c1ccco1 + hydrogen chloride, Cl: -29.7; -28.9; 21.2